## Calculated electron affinities of radicals (isolated molecules, 298.15 K, ±3 kJ/mol)

radical: anion; electron affinity (kJ/mol)
O=C1[CH]C(Cc2ccccc2)CN1[N+](=O)[O-]: O=C1[CH-]C(Cc2ccccc2)CN1[N+](=O)[O-]; 246.4